Bond dissociation enthalpies of CC(=O)C1NC(=O)C1CC#N, calculated (gas phase, 298.15 K, from a machine-learned potential, ±2 kJ/mol)

bond	radicals formed	bond dissociation enthalpy (kJ/mol)
C-C	[CH2]C1C(=O)NC1C(C)=O + [C]#N	500
N-H	CC(=O)C1[N]C(=O)C1CC#N + [H]	455
C-H	CC(=O)C1NC(=O)[C]1CC#N + [H]	416
C-H	[CH2]C(=O)C1NC(=O)C1CC#N + [H]	404
C-H	CC(=O)C1NC(=O)C1[CH]C#N + [H]	390
C-C	[CH3] + N#CCC1C(=O)NC1[C]=O	367
C-H	CC(=O)[C]1NC(=O)C1CC#N + [H]	365
C-C	CC(=O)C1[CH]C(=O)N1 + [CH2]C#N	350
C-C	C[C]=O + N#CCC1[CH]NC1=O	344